## Computed isomers of C16H19N3 (gas phase, 298.15 K, from a machine-learned potential, ±1.2 kJ/mol)

isomer: ΔH relative to the lowest isomer listed (kJ/mol)
CN[C@H]1CC[C@@H](/C=C\c2cnnc3ccccc23)C1: 4
CN[C@H]1CC[C@H](/C=C\c2cnnc3ccccc23)C1: 2
CN[C@H]1CC[C@H](/C=C/c2cnnc3ccccc23)C1: 1
CN[C@H]1CC[C@@H](/C=C/c2cnnc3ccccc23)C1: 0